Reaction energies (computed, isolated molecules, 298.15 K, ±2 to 4 kJ/mol)

reaction: type | reaction enthalpy (kJ/mol)
NC(=O)COc1cccc(-c2ccccc2)c1 + ClCl -> NC(=O)COc1ccc(Cl)c(-c2ccccc2)c1 + Cl: chlorination of the aromatic ring | -112
NC(=O)COc1cccc(-c2ccccc2)c1 + ClCl -> NC(=O)C(Cl)Oc1cccc(-c2ccccc2)c1 + Cl: chlorination of a saturated carbon | -116
NC(=O)COc1cccc(-c2ccccc2)c1 + C -> CCOc1cccc(-c2ccccc2)c1 + NC=O: exchange of groups with methane | 32
NC(=O)COc1cccc(-c2ccccc2)c1 + O[N+](=O)[O-] -> NC(=O)COc1cccc(-c2ccc([N+](=O)[O-])cc2)c1 + O: nitration of the aromatic ring with nitric acid | -127
NC(=O)COc1cccc(-c2ccccc2)c1 + O[N+](=O)[O-] -> NC(=O)COc1ccc([N+](=O)[O-])c(-c2ccccc2)c1 + O: nitration of the aromatic ring with nitric acid | -108
NC(=O)COc1cccc(-c2ccccc2)c1 + ClCl -> NC(=O)COc1cc(Cl)cc(-c2ccccc2)c1 + Cl: chlorination of the aromatic ring | -122
NC(=O)COc1cccc(-c2ccccc2)c1 + C -> CC(N)=O + COc1cccc(-c2ccccc2)c1: exchange of groups with methane | 21
NC(=O)COc1cccc(-c2ccccc2)c1 + O -> N + O=C(O)COc1cccc(-c2ccccc2)c1: hydrolysis of the C(=O)-N bond | 19
FN1C=CCC1 + BrBr -> FN1CCC(Br)C1Br: addition of bromine to the C=C bond | -108
FN1C=CCC1 + O -> OC1CCN(F)C1: addition of water to the C=C bond | -37
FN1C=CCC1 + ClCl -> FN1C=CC(Cl)C1 + Cl: chlorination of a saturated carbon | -121
FN1C=CCC1 + Br -> FN1CCCC1Br: addition of hydrogen bromide to the C=C bond | -68
FN1C=CCC1 + Cl -> FN1CCCC1Cl: addition of hydrogen chloride to the C=C bond | -59
FN1C=CCC1 + O -> OC1CCCN1F: addition of water to the C=C bond | -55
FN1C=CCC1 + Cl -> FN1CCC(Cl)C1: addition of hydrogen chloride to the C=C bond | -59
FN1C=CCC1 + ClCl -> FN1C=CCC1Cl + Cl: chlorination of a saturated carbon | -120